A relaxed molecule: calculated positions (Å); atoms in the order of the SMILES, hydrogens last

# C=CO[C@H](O)/C=C\c1ccccc1

Bonds of each atom but hydrogen, with their lengths:
C1: C2 1.332, H14 1.078, H15 1.078
C2: C1 1.332, O3 1.363, H16 1.080
O3: C2 1.363, C4 1.413
C4: O3 1.413, O5 1.407, C6 1.496, H17 1.090
O5: C4 1.407, H18 0.961
C6: C4 1.496, C7 1.339, H19 1.083
C7: C6 1.339, C8 1.469, H20 1.084
C8: C7 1.469, C9 1.399, C13 1.399
C9: C8 1.399, C10 1.391, H21 1.080
C10: C9 1.391, C11 1.390, H22 1.081
C11: C10 1.390, C12 1.391, H23 1.080
C12: C11 1.391, C13 1.388, H24 1.080
C13: C8 1.399, C12 1.388, H25 1.083

Positions:
C1 -3.508 0.712 1.313
C2 -3.176 1.801 0.621
O3 -1.926 2.244 0.306
C4 -0.852 1.369 0.585
O5 -0.607 1.275 1.967
C6 0.311 1.912 -0.183
C7 1.293 1.191 -0.739
C8 1.472 -0.267 -0.711
C9 1.107 -1.061 0.382
C10 1.291 -2.439 0.343
C11 1.842 -3.045 -0.780
C12 2.228 -2.263 -1.864
C13 2.052 -0.887 -1.823
H14 -4.556 0.495 1.443
H15 -2.783 0.056 1.768
H16 -3.918 2.473 0.216
H17 -1.118 0.361 0.268
H18 -0.220 2.106 2.255
H19 0.305 2.987 -0.314
H20 2.033 1.733 -1.317
H21 0.711 -0.598 1.274
H22 1.009 -3.038 1.198
H23 1.981 -4.116 -0.805
H24 2.669 -2.723 -2.736
H25 2.356 -0.279 -2.666